Electron affinities of radicals, computed (isolated molecules, 298.15 K, machine-learned potential, ±0.5 kcal/mol)

radical: anion | electron affinity (kcal/mol)
[C]#Cc1cc2ccc(C(=O)OC)cc2o1: [C-]#Cc1cc2ccc(C(=O)OC)cc2o1 | 82.9
CC(C)c1ccc(C[NH])s1: CC(C)c1ccc(C[NH-])s1 | 26.0
O=S1(=O)[CH]CC=C1Cl: O=S1(=O)[CH-]CC=C1Cl | 48.8
C=C[N]C(=O)Nc1ccc(F)cc1: C=C[N-]C(=O)Nc1ccc(F)cc1 | 61.3
C=CNC(=O)[N]c1ccc(F)cc1: C=CNC(=O)[N-]c1ccc(F)cc1 | 66.6
C=C(C)C(Cl)CC[O]: C=C(C)C(Cl)CC[O-] | 50.6
[CH2]C(=O)Nc1cncc(CN)c1: [CH2-]C(=O)Nc1cncc(CN)c1 | 50.3
CC(=O)[N]c1cncc(CN)c1: CC(=O)[N-]c1cncc(CN)c1 | 69.1
CC(=O)Nc1cncc(C[NH])c1: CC(=O)Nc1cncc(C[NH-])c1 | 32.4
[C]#CC(=O)C(=O)c1ccc(F)cc1: [C-]#CC(=O)C(=O)c1ccc(F)cc1 | 96.4
[O]c1ccc2nc(C(F)(F)F)[nH]c2c1: [O-]c1ccc2nc(C(F)(F)F)[nH]c2c1 | 60.4
Oc1ccc2c(c1)[N]C(C(F)(F)F)=N2: Oc1ccc2nc(C(F)(F)F)[n-]c2c1 | 80.3
NCCC=C[CH]C(N)=O: NCCC=C[CH-]C(N)=O | 38.1
[NH]C(=O)CC=CCCN: [NH-]C(=O)CC=CCCN | 71.5